## Geometry (calculated, gas phase, Å, at the energy minimum)

### c1nc2cscc2c2c1SCC2, C9H7NS2

19
C9H7NS2
H 1.337 0.960 -1.856
C -0.939 2.110 -0.074
C 0.902 -0.026 -1.694
C 1.983 -1.110 -1.694
S -1.963 2.814 1.086
S 1.355 -2.484 -0.669
H 2.207 -1.488 -2.688
C 0.353 -1.358 0.235
C 0.213 -0.140 -0.366
H -0.635 2.666 -0.945
N -1.059 -0.808 2.110
C -0.300 -1.656 1.472
C -1.218 0.427 1.531
H 0.173 -0.204 -2.490
C -0.607 0.818 0.286
C -1.987 1.439 2.074
H -2.549 1.412 2.991
H 2.898 -0.741 -1.234
H -0.166 -2.632 1.923

Rotational constants (GHz): 1.829, 0.495, 0.393

### c1nc2csnc2c2c1CCCC2, C10H10N2S

23
C10H10N2S
S 0.389 2.580 3.270
C 0.163 1.151 1.344
H 1.273 -2.429 -0.317
C -0.025 -1.364 1.028
C 0.035 0.028 0.473
C 0.213 -2.415 -0.047
H 0.694 -1.449 1.843
C -0.167 -0.778 -1.900
N 0.148 2.731 -0.552
H 0.416 4.474 1.714
C -0.032 0.310 -0.866
H -0.032 -3.404 0.340
H -0.867 -0.456 -2.673
H -0.526 -2.897 -2.026
H -1.668 -2.033 -1.009
N 0.245 1.067 2.676
C -0.613 -2.100 -1.288
H 0.798 -0.913 -2.399
H -0.030 1.858 -2.379
H -1.009 -1.508 1.484
C 0.348 3.403 1.804
C 0.217 2.466 0.789
C 0.030 1.675 -1.310

Rotational constants (GHz): 1.596, 0.525, 0.402